Enthalpies of homolysis of COC(O)(CS(C)=O)B(O)O (calculated, isolated molecules, 298.15 K, some bonds left out, from a machine-learned potential, ±0.02 eV)

{"bond": "C-O", "radicals_formed": "methyl radical ([CH3]) + CS(=O)CC([O])(O)B(O)O", "enthalpy_of_homolysis_ev": 3.444}
{"bond": "C-O", "radicals_formed": "methoxy radical (C[O]) + CS(=O)C[C](O)B(O)O", "enthalpy_of_homolysis_ev": 3.268}
{"bond": "C-O", "radicals_formed": "CO[C](CS(C)=O)B(O)O + hydroxyl radical ([OH])", "enthalpy_of_homolysis_ev": 3.755}
{"bond": "C-C", "radicals_formed": "CO[C](O)B(O)O + [CH2]S(C)=O", "enthalpy_of_homolysis_ev": 3.427}
{"bond": "C-S", "radicals_formed": "[CH2]C(O)(OC)B(O)O + C[S]=O", "enthalpy_of_homolysis_ev": 2.527}
{"bond": "C-S", "radicals_formed": "COC(O)(C[S]=O)B(O)O + methyl radical ([CH3])", "enthalpy_of_homolysis_ev": 2.429}
{"bond": "C-B", "radicals_formed": "CO[C](O)CS(C)=O + O[B]O", "enthalpy_of_homolysis_ev": 4.126}
{"bond": "B-O", "radicals_formed": "COC(O)([B]O)CS(C)=O + hydroxyl radical ([OH])", "enthalpy_of_homolysis_ev": 6.647}
{"bond": "C-H", "radicals_formed": "[CH2]OC(O)(CS(C)=O)B(O)O + hydrogen atom ([H])", "enthalpy_of_homolysis_ev": 4.162}
{"bond": "O-H", "radicals_formed": "COC([O])(CS(C)=O)B(O)O + hydrogen atom ([H])", "enthalpy_of_homolysis_ev": 4.307}
{"bond": "C-H", "radicals_formed": "COC(O)([CH]S(C)=O)B(O)O + hydrogen atom ([H])", "enthalpy_of_homolysis_ev": 4.375}
{"bond": "C-H", "radicals_formed": "[CH2]S(=O)CC(O)(OC)B(O)O + hydrogen atom ([H])", "enthalpy_of_homolysis_ev": 4.404}